# Computed geometry (isolated molecules, Å, at the energy minimum)

39
C13H20N4O2
C -1.013 -1.668 -0.831
N -0.293 -2.232 3.608
H -0.691 -2.623 -1.252
H -0.190 2.893 0.332
C -1.560 -3.814 1.845
C 0.012 0.475 0.180
H 2.977 1.068 -2.054
H -1.225 3.143 -1.084
H 0.740 -1.514 0.416
C -0.442 -3.540 3.770
H 2.321 2.022 -4.180
H -2.737 -2.732 -0.121
H -0.020 -3.968 4.670
H -1.486 -1.108 -1.638
N 0.780 2.709 -2.907
H 0.405 1.766 -2.910
C -0.327 2.645 -0.720
N -1.058 -4.381 2.940
H 0.937 -0.847 -1.188
N -0.898 0.615 1.304
C -2.064 -1.959 0.256
H 3.899 2.582 -1.937
H 0.979 0.878 0.494
C 2.183 2.662 -3.313
H -1.183 0.224 3.315
H 0.446 0.004 2.754
C -0.597 -0.166 2.480
C 2.904 2.158 -2.061
O -0.511 1.247 -0.881
C 0.234 -0.930 -0.357
H 2.513 3.670 -3.565
H -1.848 0.499 0.990
H 0.921 4.214 -1.479
H -2.692 -1.088 0.428
C 0.858 3.122 -1.529
O 2.074 2.578 -0.980
H -2.071 -4.476 1.154
C -0.803 -1.675 2.501
C -1.475 -2.454 1.550
SMILES: c1ncc2c(n1)CN[C@H](OC[C@@H]1NCCO1)CCC2

36
C13H18N4O
H 4.793 -2.692 2.606
C -1.138 -0.243 -2.711
C 2.912 1.318 1.983
N -2.595 0.041 -2.913
C -2.854 0.781 0.423
H -2.694 1.783 -1.724
H 0.218 2.053 0.340
H -4.487 -0.378 -0.518
H 1.818 1.615 -0.273
H 1.185 -2.806 0.663
H -4.827 1.375 -0.584
H -2.261 -0.976 -0.624
C -4.051 0.616 -0.589
O 1.635 1.872 1.771
H -2.601 1.831 0.562
H 0.060 -1.598 -0.770
C 0.723 -0.036 0.582
C -2.018 0.099 -0.693
H -0.148 -0.143 1.236
C 3.946 -2.155 2.200
C 1.094 1.442 0.535
N 3.963 -0.832 2.331
H 3.643 1.752 1.288
N 2.992 -2.891 1.631
C 1.867 -0.823 1.174
C 1.963 -2.211 1.124
H 1.211 -0.456 -1.471
H 3.218 1.570 2.995
H -0.522 0.223 -3.480
H -0.986 -1.329 -2.748
C 0.344 -0.534 -0.810
H -2.711 0.648 -3.712
H -2.923 0.276 1.382
N -0.738 0.263 -1.357
C 2.916 -0.175 1.824
C -2.944 0.718 -1.674
SMILES: c1ncc2c(n1)COC[C@H]2CN1CN[C@H]2CC[C@@H]21

36
C13H18N4O
H 0.503 -3.012 4.616
C -0.855 0.713 -2.799
N 0.798 -0.179 -1.011
H -1.462 0.234 0.314
H -0.589 1.711 -2.455
H 0.354 1.833 -0.527
H 2.894 -0.051 -1.258
C -1.503 0.866 3.682
H 1.969 1.081 -2.266
C 0.270 -2.292 3.843
C -0.604 0.559 0.908
N -0.429 -1.225 4.218
H 0.218 -1.967 -3.588
N 1.909 -0.902 -2.919
C 1.983 0.066 -1.841
C -0.713 -0.340 3.259
H -0.143 2.298 2.108
C -1.017 1.838 1.625
C -0.279 -0.460 -1.952
H -1.024 -1.114 -1.502
H -1.936 0.666 -2.911
H -0.674 -0.072 -4.884
H -0.862 1.510 4.297
C 0.556 0.866 -0.038
H -1.434 2.554 0.919
H -2.345 0.547 4.292
H 0.774 -1.869 0.673
C -0.063 0.210 -4.030
O -2.022 1.583 2.585
H 0.729 0.875 -4.370
H 1.470 0.996 0.548
N 0.708 -2.572 2.616
C -0.293 -0.501 1.940
C 0.419 -1.669 1.675
C 0.481 -0.982 -3.214
H 2.211 -1.797 -2.555
SMILES: c1ncc2c(n1)COC[C@H]2CN1CN[C@@H]2CC[C@@H]21